Conformers, calculated (isolated molecules, atoms numbered as in the SMILES, hydrogens last, machine-learned potential, ±0.4 kJ/mol)

**CC(C)(C)[C@H](O[C@H]1Cc2n[nH]nc21)C(F)F**

conformer	shape	energy above the lowest (kJ/mol)
1	C1-C2-C5-O6 -56°; C2-C5-O6-C7 136°; C5-O6-C7-C8 -167°; C2-C5-C14-F15 -178°	0.0
2	C1-C2-C5-O6 54°; C2-C5-O6-C7 139°; C5-O6-C7-C8 -163°; C2-C5-C14-F15 67°	2.1
3	C1-C2-C5-O6 -58°; C2-C5-O6-C7 145°; C5-O6-C7-C8 113°; C2-C5-C14-F15 -64°	6.1
4	C1-C2-C5-O6 180°; C2-C5-O6-C7 157°; C5-O6-C7-C8 103°; C2-C5-C14-F15 74°	6.9

**CC(C)(C)[C@H](O/C=C/C=N/O)c1nc(Br)ns1**

conformer	shape	energy above the lowest (kJ/mol)
1	C1-C2-C5-O6 -179°; C2-C5-O6-C7 159°; C5-O6-C7-C8 4°; C7-C8-C9-N10 -180°; C9-N10-O11-H31 -180°	0.0
2	C1-C2-C5-O6 179°; C2-C5-O6-C7 159°; C5-O6-C7-C8 3°; C7-C8-C9-N10 -180°; C9-N10-O11-H31 -180°	0.0
3	C1-C2-C5-O6 63°; C2-C5-O6-C7 155°; C5-O6-C7-C8 171°; C7-C8-C9-N10 -180°; C9-N10-O11-H31 180°	4.8
4	C1-C2-C5-O6 -65°; C2-C5-O6-C7 164°; C5-O6-C7-C8 -1°; C7-C8-C9-N10 -180°; C9-N10-O11-H31 -179°	10.0
5	C1-C2-C5-O6 57°; C2-C5-O6-C7 160°; C5-O6-C7-C8 3°; C7-C8-C9-N10 2°; C9-N10-O11-H31 180°	11.8

**CC(C)(C)[C@H](OCO)c1ccccc1**

conformer	shape	energy above the lowest (kJ/mol)
1	C1-C2-C5-O6 -61°; C2-C5-O6-C7 159°; C5-O6-C7-O8 -70°; O6-C7-O8-H27 -63°; C2-C5-C9-C10 86°	0.0
2	C1-C2-C5-O6 -180°; C2-C5-O6-C7 135°; C5-O6-C7-O8 61°; O6-C7-O8-H27 56°; C2-C5-C9-C10 86°	5.3
3	C1-C2-C5-O6 -179°; C2-C5-O6-C7 158°; C5-O6-C7-O8 88°; O6-C7-O8-H27 -66°; C2-C5-C9-C10 -96°	6.8
4	C1-C2-C5-O6 -60°; C2-C5-O6-C7 163°; C5-O6-C7-O8 -175°; O6-C7-O8-H27 59°; C2-C5-C9-C10 -94°	10.5

**CC(C)(C)[C@H](Oc1ccc[nH]1)[C@H](O)Cc1ncc(C(=O)O)[nH]1**

conformer	shape	energy above the lowest (kJ/mol)
1	C1-C2-C5-O6 -48°; C2-C5-O6-C7 102°; C5-O6-C7-C8 -130°; C2-C5-C12-O13 -51°; C5-C12-O13-H38 73°; hydrogen bond N11-H···N16 1.97 Å	0.0
2	C1-C2-C5-O6 68°; C2-C5-O6-C7 160°; C5-O6-C7-C8 -25°; C2-C5-C12-O13 -141°; C5-C12-O13-H38 -57°; hydrogen bond N22-H···O13 2.19 Å	5.8
3	C1-C2-C5-O6 -53°; C2-C5-O6-C7 160°; C5-O6-C7-C8 -25°; C2-C5-C12-O13 -141°; C5-C12-O13-H38 -57°; hydrogen bond N22-H···O13 2.16 Å	9.9
4	C1-C2-C5-O6 -179°; C2-C5-O6-C7 124°; C5-O6-C7-C8 14°; C2-C5-C12-O13 -74°; C5-C12-O13-H38 -175°; hydrogen bond O13-H···N16 1.96 Å	10.5
5	C1-C2-C5-O6 -56°; C2-C5-O6-C7 148°; C5-O6-C7-C8 16°; C2-C5-C12-O13 -130°; C5-C12-O13-H38 69°; hydrogen bond N22-H···O13 2.25 Å	20.1